## Electron affinities of radicals (computed, isolated molecules, 298.15 K, machine-learned potential, ±0.02 eV)

| radical | anion | electron affinity (eV) |
| --- | --- | --- |
| CCc1ccc(C([O])=O)cn1 | CCc1ccc(C(=O)[O-])cn1 | 3.784 |
| CCc1ccc(C([O])=O)nc1 | CCc1ccc(C(=O)[O-])nc1 | 3.487 |
| [CH2]C(=O)c1ccc(CC)cn1 | [CH2-]C(=O)c1ccc(CC)cn1 | 1.971 |